Effects of one substituent, computed (gas phase, 298.15 K, ±0.4 kcal/mol)

**Bond dissociation enthalpy**

| substituent | molecule | product | bond dissociation enthalpy (kcal/mol) |
| --- | --- | --- | --- |
| aminomethyl | CC(C)c1cccc(CCCN)c1 | CC(C)c1cc[c]c(CCCN)c1 + [H] | 112.3 |
| benzyl | CC(C)c1cccc(CCCc2ccccc2)c1 | CC(C)c1cc[c]c(CCCc2ccccc2)c1 + [H] | 112.4 |
| formyl | CC(C)c1cccc(CCC=O)c1 | CC(C)c1cc[c]c(CCC=O)c1 + [H] | 112.4 |
| carboxy | CC(C)c1cccc(CCC(=O)O)c1 | CC(C)c1cc[c]c(CCC(=O)O)c1 + [H] | 112.6 |
| isopropyl | CC(C)CCc1cccc(C(C)C)c1 | CC(C)CCc1[c]ccc(C(C)C)c1 + [H] | 112.6 |
| carbamoyl | CC(C)c1cccc(CCC(N)=O)c1 | CC(C)c1cc[c]c(CCC(N)=O)c1 + [H] | 112.6 |
| ethynyl | C#CCCc1cccc(C(C)C)c1 | C#CCCc1[c]ccc(C(C)C)c1 + [H] | 112.6 |
| hydroxymethyl | CC(C)c1cccc(CCCO)c1 | CC(C)c1cc[c]c(CCCO)c1 + [H] | 112.6 |
| methoxycarbonyl | COC(=O)CCc1cccc(C(C)C)c1 | COC(=O)CCc1[c]ccc(C(C)C)c1 + [H] | 112.6 |
| phenyl | CC(C)c1cccc(CCc2ccccc2)c1 | CC(C)c1cc[c]c(CCc2ccccc2)c1 + [H] | 112.6 |
| methylsulfonyl | CC(C)c1cccc(CCS(C)(=O)=O)c1 | CC(C)c1cc[c]c(CCS(C)(=O)=O)c1 + [H] | 112.7 |
| acetoxy | CC(=O)OCCc1cccc(C(C)C)c1 | CC(=O)OCCc1[c]ccc(C(C)C)c1 + [H] | 112.7 |
| vinyl | C=CCCc1cccc(C(C)C)c1 | C=CCCc1[c]ccc(C(C)C)c1 + [H] | 112.7 |
| methyl | CCCc1cccc(C(C)C)c1 | CCCc1[c]ccc(C(C)C)c1 + [H] | 112.7 |
| mercapto | CC(C)c1cccc(CCS)c1 | CC(C)c1cc[c]c(CCS)c1 + [H] | 112.7 |
| ethyl | CCCCc1cccc(C(C)C)c1 | CCCCc1[c]ccc(C(C)C)c1 + [H] | 112.7 |
| methylthio | CSCCc1cccc(C(C)C)c1 | CSCCc1[c]ccc(C(C)C)c1 + [H] | 112.7 |
| cyclopropyl | CC(C)c1cccc(CCC2CC2)c1 | CC(C)c1cc[c]c(CCC2CC2)c1 + [H] | 112.7 |
| acetamido | CC(=O)NCCc1cccc(C(C)C)c1 | CC(=O)NCCc1[c]ccc(C(C)C)c1 + [H] | 112.7 |
| amino | CC(C)c1cccc(CCN)c1 | CC(C)c1cc[c]c(CCN)c1 + [H] | 112.7 |
| acetyl | CC(=O)CCc1cccc(C(C)C)c1 | CC(=O)CCc1[c]ccc(C(C)C)c1 + [H] | 112.7 |
| cyano | CC(C)c1cccc(CCC#N)c1 | CC(C)c1cc[c]c(CCC#N)c1 + [H] | 112.7 |
| nitro | CC(C)c1cccc(CC[N+](=O)[O-])c1 | CC(C)c1cc[c]c(CC[N+](=O)[O-])c1 + [H] | 112.7 |
| H | CCc1cccc(C(C)C)c1 | CCc1[c]ccc(C(C)C)c1 + [H] | 112.7 |
| tert-butyl | CC(C)c1cccc(CCC(C)(C)C)c1 | CC(C)c1cc[c]c(CCC(C)(C)C)c1 + [H] | 112.7 |
| dimethylamino | CC(C)c1cccc(CCN(C)C)c1 | CC(C)c1cc[c]c(CCN(C)C)c1 + [H] | 112.8 |
| hydroxy | CC(C)c1cccc(CCO)c1 | CC(C)c1cc[c]c(CCO)c1 + [H] | 112.8 |
| methoxy | COCCc1cccc(C(C)C)c1 | COCCc1[c]ccc(C(C)C)c1 + [H] | 112.9 |
| fluoro | CC(C)c1cccc(CCF)c1 | CC(C)c1cc[c]c(CCF)c1 + [H] | 112.9 |
| trifluoromethyl | CC(C)c1cccc(CCC(F)(F)F)c1 | CC(C)c1cc[c]c(CCC(F)(F)F)c1 + [H] | 112.9 |
| chloro | CC(C)c1cccc(CCCl)c1 | CC(C)c1cc[c]c(CCCl)c1 + [H] | 113.0 |
| bromo | CC(C)c1cccc(CCBr)c1 | CC(C)c1cc[c]c(CCBr)c1 + [H] | 113.0 |

| substituent | molecule | product | bond dissociation enthalpy (kcal/mol) |
| --- | --- | --- | --- |
| vinyl | C=CC(=C)C=C | [CH]=C + C=[C]C=C | 103.0 |
| isopropenyl | C=CC(=C)C(=C)C | [CH]=C + C=[C]C(=C)C | 103.6 |
| 2-thienyl | C=CC(=C)c1cccs1 | [CH]=C + C=[C]c1cccs1 | 104.7 |
| 4-nitrophenyl | C=CC(=C)c1ccc([N+](=O)[O-])cc1 | [CH]=C + C=[C]c1ccc([N+](=O)[O-])cc1 | 104.7 |
| trimethylsilyl | C=CC(=C)[Si](C)(C)C | [CH]=C + C=[C][Si](C)(C)C | 105.4 |
| ethynyl | C#CC(=C)C=C | C#C[C]=C + [CH]=C | 105.8 |
| 4-methylphenyl | C=CC(=C)c1ccc(C)cc1 | [CH]=C + C=[C]c1ccc(C)cc1 | 105.9 |
| phenyl | C=CC(=C)c1ccccc1 | [CH]=C + C=[C]c1ccccc1 | 106.0 |
| 4-pyridyl | C=CC(=C)c1ccncc1 | [CH]=C + C=[C]c1ccncc1 | 106.4 |
| 2-furyl | C=CC(=C)c1ccco1 | [CH]=C + C=[C]c1ccco1 | 106.7 |
| tert-butyl | C=CC(=C)C(C)(C)C | [CH]=C + C=[C]C(C)(C)C | 108.8 |
| mercapto | C=CC(=C)S | [CH]=C + C=[C]S | 109.3 |
| acetyl | C=CC(=C)C(C)=O | [CH]=C + C=[C]C(C)=O | 110.9 |
| cyano | C=CC(=C)C#N | [CH]=C + C=[C]C#N | 111.2 |
| acetamido | C=CC(=C)NC(C)=O | [CH]=C + C=[C]NC(C)=O | 111.7 |
| cyclopropyl | C=CC(=C)C1CC1 | [CH]=C + C=[C]C1CC1 | 111.8 |
| cyclobutyl | C=CC(=C)C1CCC1 | [CH]=C + C=[C]C1CCC1 | 112.1 |
| chloromethyl | C=CC(=C)CCl | [CH]=C + C=[C]CCl | 112.4 |
| amino | C=CC(=C)N | [CH]=C + C=[C]N | 112.4 |
| ethyl | C=CC(=C)CC | [CH]=C + C=[C]CC | 112.6 |
| methyl | C=CC(=C)C | [CH]=C + C=[C]C | 113.1 |
| allyl | C=CCC(=C)C=C | C=[C]CC=C + [CH]=C | 113.1 |
| hydroxymethyl | C=CC(=C)CO | [CH]=C + C=[C]CO | 113.6 |
| carboxymethyl | C=CC(=C)CC(=O)O | [CH]=C + C=[C]CC(=O)O | 113.7 |
| bromo | C=CC(=C)Br | [CH]=C + C=[C]Br | 113.8 |
| oxiranyl | C=CC(=C)C1CO1 | [CH]=C + C=[C]C1CO1 | 113.8 |
| 2-oxopropyl | C=CC(=C)CC(C)=O | [CH]=C + C=[C]CC(C)=O | 114.0 |
| methoxycarbonyl | C=CC(=C)C(=O)OC | [CH]=C + C=[C]C(=O)OC | 114.2 |
| fluoromethyl | C=CC(=C)CF | [CH]=C + C=[C]CF | 114.3 |
| propargyl | C#CCC(=C)C=C | C#CC[C]=C + [CH]=C | 114.4 |
| carboxy | C=CC(=C)C(=O)O | [CH]=C + C=[C]C(=O)O | 114.7 |
| cyanomethyl | C=CC(=C)CC#N | [CH]=C + C=[C]CC#N | 115.1 |
| methylsulfonyl | C=CC(=C)S(C)(=O)=O | [CH]=C + C=[C]S(C)(=O)=O | 115.2 |
| acetoxy | C=CC(=C)OC(C)=O | [CH]=C + C=[C]OC(C)=O | 115.2 |
| H | C=CC=C | [CH]=C + [CH]=C | 115.3 |
| methoxy | C=CC(=C)OC | [CH]=C + C=[C]OC | 115.4 |
| formyl | C=CC(=C)C=O | [CH]=C + C=[C]C=O | 115.9 |
| trifluoromethoxy | C=CC(=C)OC(F)(F)F | [CH]=C + C=[C]OC(F)(F)F | 116.8 |
| fluoro | C=CC(=C)F | [CH]=C + C=[C]F | 118.8 |
| nitro | C=CC(=C)[N+](=O)[O-] | [CH]=C + C=[C][N+](=O)[O-] | 119.0 |

**Exchange of bromine for chlorine with Cl**

| substituent | molecule | product | reaction enthalpy (kcal/mol) |
| --- | --- | --- | --- |
| trifluoromethyl | CC(Br)CCC(F)(F)F | CC(Cl)CCC(F)(F)F + Br | 1.7 |
| H | CCC(C)Br | CCC(C)Cl + Br | 1.8 |
| chloro | CC(Br)CCCl | CC(Cl)CCCl + Br | 1.8 |
| carboxy | CC(Br)CCC(=O)O | CC(Cl)CCC(=O)O + Br | 1.8 |
| carbamoyl | CC(Br)CCC(N)=O | CC(Cl)CCC(N)=O + Br | 1.9 |
| hydroxymethyl | CC(Br)CCCO | CC(Cl)CCCO + Br | 1.9 |
| amino | CC(Br)CCN | CC(Cl)CCN + Br | 1.9 |
| methoxy | COCCC(C)Br | COCCC(C)Cl + Br | 1.9 |
| cyclobutyl | CC(Br)CCC1CCC1 | CC(Cl)CCC1CCC1 + Br | 1.9 |
| methylthio | CSCCC(C)Br | CSCCC(C)Cl + Br | 1.9 |
| chloromethyl | CC(Br)CCCCl | CC(Cl)CCCCl + Br | 1.9 |
| propynyl | CC#CCCC(C)Br | CC#CCCC(C)Cl + Br | 1.9 |
| acetyl | CC(=O)CCC(C)Br | CC(=O)CCC(C)Cl + Br | 1.9 |
| vinyl | C=CCCC(C)Br | C=CCCC(C)Cl + Br | 1.9 |
| mercapto | CC(Br)CCS | CC(Cl)CCS + Br | 1.9 |
| benzyl | CC(Br)CCCc1ccccc1 | CC(Cl)CCCc1ccccc1 + Br | 1.9 |